Computed reaction enthalpies from bond strengths (gas phase, 298.15 K, bond dissociation enthalpies in kJ/mol, machine-learned potential, ±3 kJ/mol):

O=C(O)C(=O)c1ccc2cc[nH]c2c1Cl + Cl → O=C(O)Cl + O=Cc1ccc2cc[nH]c2c1Cl; broken C-C in O=C(O)C(=O)c1ccc2cc[nH]c2c1Cl 325, Cl-H in Cl 431; formed C-Cl in O=C(O)Cl 352, C-H in O=Cc1ccc2cc[nH]c2c1Cl 380; ΔH 756 - 732 = 24 kJ/mol

O=C(O)C(C#Cc1cc2[nH]cnc2nn1)c1cccnc1 + F → Fc1cccnc1 + O=C(O)CC#Cc1cc2[nH]cnc2nn1; broken C-C in O=C(O)C(C#Cc1cc2[nH]cnc2nn1)c1cccnc1 349, F-H in F 570; formed C-F in Fc1cccnc1 525, C-H in O=C(O)CC#Cc1cc2[nH]cnc2nn1 348; ΔH 919 - 873 = 46 kJ/mol